Computed positions (Å), a relaxed molecule. Atoms in the order of the SMILES, hydrogens last

C=C[C@@H](CC#N)C[C@@H](C=C)[C@H]1CO1:

Double bonds: C1=C2, C9=C10
Triple bond: C5#N6

| atom | x (Å) | y (Å) | z (Å) |
| --- | --- | --- | --- |
| C1 | -1.754 | 1.400 | -1.950 |
| C2 | -0.680 | 0.612 | -1.975 |
| C3 | -0.559 | -0.674 | -1.213 |
| C4 | -0.434 | -1.867 | -2.177 |
| C5 | 0.766 | -1.778 | -3.014 |
| N6 | 1.720 | -1.677 | -3.657 |
| C7 | 0.625 | -0.644 | -0.245 |
| C8 | 0.492 | 0.414 | 0.859 |
| C9 | -0.687 | 0.127 | 1.738 |
| C10 | -1.744 | 0.929 | 1.862 |
| C11 | 1.788 | 0.456 | 1.634 |
| C12 | 1.865 | 0.720 | 3.067 |
| O13 | 2.012 | -0.612 | 2.558 |
| H14 | -2.619 | 1.147 | -1.352 |
| H15 | -1.793 | 2.315 | -2.523 |
| H16 | 0.178 | 0.890 | -2.580 |
| H17 | -1.478 | -0.828 | -0.644 |
| H18 | -0.385 | -2.798 | -1.614 |
| H19 | -1.303 | -1.913 | -2.833 |
| H20 | 1.544 | -0.457 | -0.810 |
| H21 | 0.739 | -1.624 | 0.226 |
| H22 | 0.355 | 1.395 | 0.394 |
| H23 | -0.651 | -0.807 | 2.288 |
| H24 | -1.802 | 1.867 | 1.324 |
| H25 | -2.575 | 0.668 | 2.502 |
| H26 | 2.662 | 0.693 | 1.033 |
| H27 | 2.769 | 1.149 | 3.481 |
| H28 | 0.951 | 0.896 | 3.620 |